Electron affinities of radicals (calculated, gas phase, 298.15 K, from a machine-learned potential, ±0.5 kcal/mol)

radical,anion,electron affinity (kcal/mol)
CCC1CCCC1[NH],CCC1CCCC1[NH-],22.1
CCC1CCC[C]1C(N)=O,CCC1CCC[C-]1C(N)=O,31.0
CCC1CCC[C]1C=O,CCC1CCC[C-]1C=O,36.8
[CH2]C(=O)NC1CCCC1CC,[CH2-]C(=O)NC1CCCC1CC,37.4
CCC1CCCC1C[O],CCC1CCCC1C[O-],45.3
CCC1CCCC1[N]C(C)=O,CCC1CCCC1[N-]C(C)=O,62.3
CCC1CCCC1C([NH])=O,CCC1CCCC1C([NH-])=O,67.2